## Reaction energies, calculated (gas phase, 298.15 K, ±0.6 kcal/mol)

reaction	type	ΔH (kcal/mol)	Gibbs energy of reaction (kcal/mol)
CC(C)C1CCC(Br)C1 → CC(C)C1CC=CC1 + Br (hydrogen bromide)	loss of hydrogen bromide	16.4	5.6
CC(C)C1CCC(Br)C1 + C (methane) → CC1CCC(Br)C1 + CCC (propane)	exchange of groups with methane	4.6	2.3
CC(C)C1CCC(Br)C1 + ClCl (chlorine) → CC(CCl)C1CCC(Br)C1 + Cl (hydrogen chloride)	chlorination of a saturated carbon	-28.6	-28.1
CC(C)C1CCC(Br)C1 + Cl (hydrogen chloride) → CC(C)C1CCC(Cl)C1 + Br (hydrogen bromide)	exchange of bromine for chlorine	1.9	1.8
CC(C)C1CCC(Br)C1 + ClCl (chlorine) → CC(C)C1CC(Br)CC1Cl + Cl (hydrogen chloride)	chlorination of a saturated carbon	-30.8	-30.1
CC(C)C1CCC(Br)C1 + C (methane) → CC (ethane) + CCC1CCC(Br)C1	exchange of groups with methane	4.3	3.0
CC(C)C1CCC(Br)C1 → CC(C)C1C=CCC1 + Br (hydrogen bromide)	loss of hydrogen bromide	16.7	5.7
CC(C)C1CCC(Br)C1 + N (ammonia) → CC(C)C1CCC(N)C1 + Br (hydrogen bromide)	exchange of bromine for amino	5.8	6.2